Computed bond lengths and angles (gas phase, atoms numbered as in the SMILES, hydrogens last)

CC(=O)C[C@H]1NC(=O)[C@@H]1[Si](C)(C)C

| bond | length (Å) |
| --- | --- |
| C1-C2 | 1.505 |
| C2=O3 | 1.213 |
| C2-C4 | 1.515 |
| C4-C5 | 1.510 |
| C5-N6 | 1.462 |
| N6-C7 | 1.370 |
| C7=O8 | 1.204 |
| C7-C9 | 1.535 |
| C9-Si10 | 1.883 |
| Si10-C11 | 1.861 |
| Si10-C12 | 1.866 |
| Si10-C13 | 1.869 |
| C9-C5 | 1.556 |
| C1-H14 | 1.085 |
| C1-H15 | 1.090 |
| C1-H16 | 1.090 |
| C4-H17 | 1.094 |
| C4-H18 | 1.094 |
| C5-H19 | 1.092 |
| N6-H20 | 1.007 |
| C9-H21 | 1.092 |
| C11-H22 | 1.091 |
| C11-H23 | 1.091 |
| C11-H24 | 1.091 |
| C12-H25 | 1.091 |
| C12-H26 | 1.091 |
| C12-H27 | 1.091 |
| C13-H28 | 1.091 |
| C13-H29 | 1.091 |
| C13-H30 | 1.091 |

| angle | value (degrees) |
| --- | --- |
| C1-C2-O3 | 122.1 |
| C1-C2-C4 | 116.8 |
| O3-C2-C4 | 121.1 |
| C2-C4-C5 | 112.2 |
| C4-C5-N6 | 114.2 |
| C4-C5-C9 | 116.9 |
| N6-C5-C9 | 87.6 |
| C5-N6-C7 | 95.3 |
| N6-C7-O8 | 132.7 |
| N6-C7-C9 | 91.8 |
| O8-C7-C9 | 135.4 |
| C7-C9-Si10 | 113.3 |
| C7-C9-C5 | 85.3 |
| Si10-C9-C5 | 117.2 |

Nc1ccc(CNC(=O)CCl)cc1

| bond | length (Å) |
| --- | --- |
| N1-C2 | 1.396 |
| C2:C3 | 1.394 |
| C3:C4 | 1.390 |
| C4:C5 | 1.391 |
| C5-C6 | 1.505 |
| C6-N7 | 1.456 |
| N7-C8 | 1.343 |
| C8=O9 | 1.221 |
| C8-C10 | 1.519 |
| C10-Cl11 | 1.783 |
| C5:C12 | 1.396 |
| C12:C13 | 1.386 |
| C13:C2 | 1.398 |
| N1-H14 | 1.006 |
| N1-H15 | 1.006 |
| C3-H16 | 1.082 |
| C4-H17 | 1.083 |
| C6-H18 | 1.088 |
| C6-H19 | 1.089 |
| N7-H20 | 1.005 |
| C10-H21 | 1.085 |
| C10-H22 | 1.085 |
| C12-H23 | 1.082 |
| C13-H24 | 1.083 |

| angle | value (degrees) |
| --- | --- |
| N1-C2-C3 | 120.7 |
| N1-C2-C13 | 120.5 |
| C3-C2-C13 | 118.7 |
| C2-C3-C4 | 120.3 |
| C3-C4-C5 | 121.2 |
| C4-C5-C6 | 121.3 |
| C4-C5-C12 | 118.3 |
| C6-C5-C12 | 120.4 |
| C5-C6-N7 | 113.0 |
| C6-N7-C8 | 121.4 |
| N7-C8-O9 | 124.7 |
| N7-C8-C10 | 118.0 |
| O9-C8-C10 | 117.3 |
| C8-C10-Cl11 | 116.0 |